**Conformers of O=C1N[C@H](C2CC2)[C@H]1C(F)(F)F, computed (gas phase, atoms numbered as in the SMILES, hydrogens last, ±0.1 kcal/mol)**

conformer,shape,ΔE (kcal/mol)
1,N3-C4-C5-C6 94°; C4-C8-C9-F10 172°,0.00
2,N3-C4-C5-C6 -34°; C4-C8-C9-F10 173°,0.42
3,N3-C4-C5-C6 -142°; C4-C8-C9-F10 51°,1.22